Conformers, calculated (gas phase, atoms numbered as in the SMILES, hydrogens last, machine-learned potential, ±0.1 kcal/mol)

FC(F)[C@H]1C[C@H]2CCCO[C@@H]2CS1

| conformer | shape | energy above the lowest (kcal/mol) |
| --- | --- | --- |
| 1 | F1-C2-C4-C5 -55°; C2 on C4 equatorial; C7 on C6 equatorial; O10 on C11 equatorial; C5 on C6 equatorial; C12 on C11 equatorial | 0.00 |
| 2 | F1-C2-C4-C5 178°; C2 on C4 equatorial; C7 on C6 equatorial; O10 on C11 equatorial; C5 on C6 equatorial; C12 on C11 equatorial | 1.23 |
| 3 | F1-C2-C4-C5 -59° | 4.39 |
| 4 | F1-C2-C4-C5 53° | 5.53 |
| 5 | F1-C2-C4-C5 59° | 6.34 |

FC(F)[C@H]1C[C@@H]2CCCO[C@H]2CS1

| conformer | shape | energy above the lowest (kcal/mol) |
| --- | --- | --- |
| 1 | F1-C2-C4-C5 57° | 0.00 |
| 2 | F1-C2-C4-C5 -60° | 0.31 |
| 3 | F1-C2-C4-C5 -49° | 0.70 |
| 4 | F1-C2-C4-C5 172° | 1.71 |
| 5 | F1-C2-C4-C5 -70° | 1.73 |

FC(F)[C@H]1C[C@@H]2CCCO[C@@H]2CS1

| conformer | shape | energy above the lowest (kcal/mol) |
| --- | --- | --- |
| 1 | F1-C2-C4-C5 55°; C2 on C4 axial; C7 on C6 equatorial; O10 on C11 axial; C5 on C6 axial; C12 on C11 equatorial | 0.00 |
| 2 | F1-C2-C4-C5 165°; C2 on C4 axial; C7 on C6 equatorial; O10 on C11 axial; C5 on C6 axial; C12 on C11 equatorial | 1.06 |
| 3 | F1-C2-C4-C5 63°; C2 on C4 equatorial; C7 on C6 axial; O10 on C11 equatorial; C5 on C6 equatorial; C12 on C11 axial | 1.92 |
| 4 | F1-C2-C4-C5 -64°; C2 on C4 equatorial; C7 on C6 axial; O10 on C11 equatorial; C5 on C6 equatorial; C12 on C11 axial | 3.09 |
| 5 | F1-C2-C4-C5 68° | 3.92 |

COc1cnc(/C=N/c2ccccc2)cn1

| conformer | shape | energy above the lowest (kcal/mol) |
| --- | --- | --- |
| 1 | C1-O2-C3-C4 180°; N5-C6-C7-N8 -178°; C7-N8-C9-C10 41° | 0.00 |
| 2 | C1-O2-C3-C4 180°; N5-C6-C7-N8 3°; C7-N8-C9-C10 -138° | 3.68 |
| 3 | C1-O2-C3-C4 0°; N5-C6-C7-N8 179°; C7-N8-C9-C10 -41° | 4.06 |

COC(=O)CCc1cccc(CO)c1

| conformer | shape | energy above the lowest (kcal/mol) |
| --- | --- | --- |
| 1 | C1-O2-C3-O4 0°; O2-C3-C5-C6 -148°; C3-C5-C6-C7 70°; C5-C6-C7-C8 -93°; C10-C11-C12-O13 -133° | 0.00 |
| 2 | C1-O2-C3-O4 0°; O2-C3-C5-C6 150°; C3-C5-C6-C7 -69°; C5-C6-C7-C8 -83°; C10-C11-C12-O13 -69° | 0.07 |
| 3 | C1-O2-C3-O4 0°; O2-C3-C5-C6 -141°; C3-C5-C6-C7 67°; C5-C6-C7-C8 -95°; C10-C11-C12-O13 66° | 0.21 |
| 4 | C1-O2-C3-O4 0°; O2-C3-C5-C6 -179°; C3-C5-C6-C7 -179°; C5-C6-C7-C8 88°; C10-C11-C12-O13 -115° | 0.62 |

O=C(O)CNC(=O)c1cccc(Cl)c1

| conformer | shape | energy above the lowest (kcal/mol) |
| --- | --- | --- |
| 1 | O1-C2-O3-H15 0°; O1-C2-C4-N5 -3°; C2-C4-N5-C6 174°; C4-N5-C6-O7 2°; N5-C6-C8-C9 -19° | 0.00 |
| 2 | O1-C2-O3-H15 0°; O1-C2-C4-N5 -3°; C2-C4-N5-C6 174°; C4-N5-C6-O7 2°; N5-C6-C8-C9 161° | 0.01 |
| 3 | O1-C2-O3-H15 0°; O1-C2-C4-N5 1°; C2-C4-N5-C6 180°; C4-N5-C6-O7 0°; N5-C6-C8-C9 3° | 0.14 |
| 4 | O1-C2-O3-H15 1°; O1-C2-C4-N5 -8°; C2-C4-N5-C6 -82°; C4-N5-C6-O7 -10°; N5-C6-C8-C9 -161° | 0.99 |
| 5 | O1-C2-O3-H15 -179°; O1-C2-C4-N5 -121°; C2-C4-N5-C6 -77°; C4-N5-C6-O7 5°; N5-C6-C8-C9 24°; hydrogen bond O3-H···O7 1.77 Å | 1.26 |